**Computed electron affinities of radicals (isolated molecules, 298.15 K, machine-learned potential, ±0.02 eV)**

| radical | anion | electron affinity (eV) |
| --- | --- | --- |
| [CH2]C(=O)Oc1cnccc1OC | [CH2-]C(=O)Oc1cnccc1OC | 2.195 |
| COCC1=CC(=O)[N]C=C1 | COCc1cc[n-]c(=O)c1 | 2.822 |
| C=CCC=CC(=O)[CH]N(C)C | C=CCC=CC(=O)[CH-]N(C)C | 1.321 |
| FC(F)C1CC[N]1 | FC(F)C1CC[N-]1 | 1.107 |
| CC(=O)[CH]CC(O)(O)O | CC(=O)[CH-]CC(O)(O)O | 2.544 |
| CC(=O)CCC([O])(O)O | CC(=O)CCC([O-])(O)O | 3.198 |
| [CH2]C(=O)NCCC(CC(F)(F)F)C(=O)O | [CH2-]C(=O)NCCC(CC(F)(F)F)C(=O)O | 1.935 |
| CC(=O)[N]CCC(CC(F)(F)F)C(=O)O | CC(=O)[N-]CCC(CC(F)(F)F)C(=O)O | 3.157 |
| CC(=O)NCC[C](CC(F)(F)F)C(=O)O | CC(=O)NCC[C-](CC(F)(F)F)C(=O)O | 2.302 |
| CC(=O)NCCC(CC(F)(F)F)C([O])=O | CC(=O)NCCC(CC(F)(F)F)C(=O)[O-] | 4.340 |